**Calculated bonds broken and formed (gas phase, 298.15 K, bond dissociation enthalpies in kJ/mol, ±2 kJ/mol)**

C#CCC=C=CC(F)F + chlorine (ClCl) -> C#CCC=C=CCl + FC(F)Cl
Broken: C-C in C#CCC=C=CC(F)F 348.9, Cl-Cl in chlorine (ClCl) 242.0
Formed: C-Cl in C#CCC=C=CCl 297.3, C-Cl in FC(F)Cl 360.9
ΔH = 590.9 - 658.2 = -67.3 kJ/mol